# Computed reaction thermochemistry (isolated molecules, 298.15 K, ±0.02 eV)

reaction,ΔH (eV)
N#Cc1nnncc1N + O (water) ⇌ NC(=O)c1nnncc1N,-1.283
N#Cc1nnncc1N + ClCl (chlorine) ⇌ N#Cc1nnnc(Cl)c1N + Cl (hydrogen chloride),-1.309
N#Cc1nnncc1N + O[N+](=O)[O-] (nitric acid) ⇌ N#Cc1nnnc([N+](=O)[O-])c1N + O (water),-1.075
N#Cc1nnncc1N + C (methane) ⇌ C#N (hydrogen cyanide) + Cc1nnncc1N,0.104
N#Cc1nnno1 + O (water) ⇌ NC(=O)c1nnno1,-1.173
N#Cc1nnno1 + C (methane) ⇌ C#N (hydrogen cyanide) + Cc1nnno1,-0.389
N#Cc1nnns1 + C (methane) ⇌ C#N (hydrogen cyanide) + Cc1nnns1,-0.149
N#Cc1nnns1 + O (water) ⇌ NC(=O)c1nnns1,-1.189
N#Cc1nnsn1 + O (water) ⇌ NC(=O)c1nnsn1,-1.045